Calculated isomers of C16H21F3N2O3 (isolated molecules, 298.15 K, from a machine-learned potential, ±4 kJ/mol)

isomer: ΔH relative to the lowest isomer listed (kJ/mol)
COC(=O)c1cnn([C@@H](C)[C@]23CCCCC[C@H]2CO3)c1C(F)(F)F: 99.7
CN[C@@]1(C(=O)OC)CCCC[C@H]1O[C@H](c1cccnc1)C(F)(F)F: 0.0
FC(F)(F)O[C@@H]1O[C@@H]2CC[C@H](Oc3cn[nH]c3)[C@@]23CCCCC[C@@H]13: 61.1